Enthalpies of homolysis, computed (gas phase, 298.15 K, machine-learned potential, ±0.019 eV):

**NC(CF)CF**

bond: radicals formed | enthalpy of homolysis (eV)
C-F: [CH2]C(N)CF + fluorine atom, [F] | 4.878
N-H: [NH]C(CF)CF + hydrogen atom, [H] | 4.405
C-H: NC([CH]F)CF + hydrogen atom, [H] | 4.376
C-H: N[C](CF)CF + hydrogen atom, [H] | 3.909
C-N: amino radical, [NH2] + FC[CH]CF | 3.838
C-C: N[CH]CF + [CH2]F | 3.624

**NC(CO)CC(=O)O**

O-H: NC(CO)CC([O])=O + hydrogen atom, [H] | 4.794
C-O: NC(CO)C[C]=O + hydroxyl radical, [OH] | 4.769
O-H: NC(C[O])CC(=O)O + hydrogen atom, [H] | 4.633
N-H: [NH]C(CO)CC(=O)O + hydrogen atom, [H] | 4.403
C-O: [CH2]C(N)CC(=O)O + hydroxyl radical, [OH] | 4.196
C-H: NC([CH]C(=O)O)CO + hydrogen atom, [H] | 4.174
C-H: NC([CH]O)CC(=O)O + hydrogen atom, [H] | 4.096
C-C: [CH2]C(N)CO + O=[C]O | 4.079
C-H: N[C](CO)CC(=O)O + hydrogen atom, [H] | 4.011
C-N: amino radical, [NH2] + O=C(O)C[CH]CO | 3.828
C-C: N[CH]CC(=O)O + [CH2]O | 3.553
C-C: N[CH]CO + [CH2]C(=O)O | 3.549

**NC(CO)CF**

C-F: [CH2]C(N)CO + fluorine atom, [F] | 4.905
O-H: NC(C[O])CF + hydrogen atom, [H] | 4.628
N-H: [NH]C(CO)CF + hydrogen atom, [H] | 4.460
C-H: NC([CH]F)CO + hydrogen atom, [H] | 4.359
C-O: [CH2]C(N)CF + hydroxyl radical, [OH] | 4.168
C-H: NC([CH]O)CF + hydrogen atom, [H] | 4.061
C-H: N[C](CO)CF + hydrogen atom, [H] | 3.961
C-N: amino radical, [NH2] + OC[CH]CF | 3.884
C-C: N[CH]CO + [CH2]F | 3.762
C-C: N[CH]CF + [CH2]O | 3.498

**NC(CS)CC1CC1**

C-H: NC(CS)CC1[CH]C1 + hydrogen atom, [H] | 4.724
C-H: NC(CS)C[C]1CC1 + hydrogen atom, [H] | 4.607
N-H: [NH]C(CS)CC1CC1 + hydrogen atom, [H] | 4.370
C-C: [CH2]C(N)CS + [CH]1CC1 | 4.298
C-H: NC([CH]C1CC1)CS + hydrogen atom, [H] | 4.221
C-H: NC([CH]S)CC1CC1 + hydrogen atom, [H] | 4.064
C-H: N[C](CS)CC1CC1 + hydrogen atom, [H] | 3.880
S-H: NC(C[S])CC1CC1 + hydrogen atom, [H] | 3.766
C-N: amino radical, [NH2] + SC[CH]CC1CC1 | 3.736
C-C: N[CH]CS + [CH2]C1CC1 | 3.431
C-C: N[CH]CC1CC1 + [CH2]S | 3.372
C-S: [CH2]C(N)CC1CC1 + sulfanyl radical, [SH] | 3.323